Bonds broken and formed (computed, gas phase, 298.15 K, bond dissociation enthalpies in kcal/mol, from a machine-learned potential, ±0.4 kcal/mol):

C#CCP(C)C + ammonia (N) -> CP(C)N + propyne (C#CC): ΔH -2.5 kcal/mol
  broken: P-C in C#CCP(C)C 63.7, N-H in ammonia (N) 107.2
  formed: P-N in CP(C)N 81.9, C-H in propyne (C#CC) 91.5